Vibrations (calculated, isolated molecules, harmonic):

N#Cc1ccc(C2=C[C@H]2[C@H]2CO2)cc1, C12H9NO

Frequencies (harmonic, cm-1): 47, 51, 72, 88, 122, 174, 209, 249, 317, 346, 409, 442, 478, 493, 549, 557, 587, 649, 674, 706, 753, 787, 815, 850, 854, 871, 900, 975, 983, 1000, 1004, 1027, 1040, 1062, 1111, 1126, 1159, 1168, 1188, 1202, 1219, 1247, 1297, 1310, 1336, 1389, 1437, 1440, 1535, 1538, 1600, 1654, 1806, 2280, 3082, 3110, 3133, 3192, 3194, 3204, 3212, 3212, 3287
Zero-point energy: 109.8 kcal/mol
Entropy at 298.15 K (vibrations below 60 cm^-1 counted as 60): 460.0 J/(mol K)
Rotational constants (GHz): 1.777, 0.354, 0.311

N#Cc1ccc(C2=C[C@H]2[C@@H]2CO2)cc1, C12H9NO

Frequencies (harmonic, cm-1): 34, 46, 60, 97, 124, 175, 213, 273, 291, 352, 396, 409, 462, 482, 546, 556, 582, 625, 658, 706, 754, 787, 834, 852, 854, 868, 898, 954, 982, 998, 1014, 1039, 1059, 1098, 1125, 1133, 1158, 1171, 1191, 1202, 1219, 1245, 1281, 1308, 1326, 1336, 1437, 1462, 1533, 1539, 1601, 1654, 1810, 2280, 3081, 3109, 3125, 3190, 3196, 3204, 3212, 3213, 3284
Zero-point energy: 109.7 kcal/mol
Entropy at 298.15 K (vibrations below 60 cm^-1 counted as 60): 462.1 J/(mol K)
Rotational constants (GHz): 1.876, 0.318, 0.276